## Electron affinities of radicals (calculated, gas phase, 298.15 K, from a machine-learned potential, ±2 kJ/mol)

radical,anion,electron affinity (kJ/mol)
[C]#CC1=CCCC1N(C)C,[C-]#CC1=CCCC1N(C)C,298
[C]#CC1=CCCC1c1ccc(N)cc1,[C-]#CC1=CCCC1c1ccc(N)cc1,292
C#CC1=CCCC1c1ccc([NH])cc1,C#CC1=CCCC1c1ccc([NH-])cc1,158
[C]#CC1C=CCC1,[C-]#CC1C=CCC1,282